Calculated conformers (gas phase, atoms numbered as in the SMILES, hydrogens last, ±0.4 kJ/mol)

C1CC[C@@]23SCCC[C@@H]2NC[C@H]3C1:

conformer: shape | relative energy (kJ/mol)
1: S5 on C4 equatorial; C9 on C4 axial; C11 on C12 equatorial; C3 on C4 axial; C12 on C4 equatorial; N10 on C9 axial | 0.00
2: differs in other angles | 3.58
3: differs in other angles | 11.65
4: differs in other angles | 16.08
5: differs in other angles | 24.62

C1CC[C@@]23SCCC[C@H]2NC[C@@H]3C1:

1: S5 on C4 axial; C9 on C4 equatorial; C11 on C12 equatorial; C3 on C4 axial; C12 on C4 equatorial; N10 on C9 equatorial | 0.00
2: differs in other angles | 3.53
3: differs in other angles | 8.69
4: differs in other angles | 13.47